Calculated forces (±0.00018 hartree/bohr), one bond to hydrogen stretched or pressed. Atoms in the order of the SMILES, hydrogens last

molecule,bond,relaxed length (bohr),length (bohr),"force on H, away from its neighbour (hartree/bohr)",energy above the relaxed shape (hartree)
FCC[C@@H](Br)[C@H]1CO1,C6–H14,2.049,1.803,0.1273,0.0138
O=C(Cc1ccccc1)OCc1ccc(Cl)cc1,C6–H22,2.043,1.799,0.1288,0.0138